Distorted molecules: calculated forces (eV/Å, ±0.009) and positions (Å); atoms in the order of the SMILES, hydrogens last

C/N=C(\C[SiH3])c1ccc(OC)cc1

Energy above the relaxed shape: 0.30 eV

atom,Fx (eV/Å),Fy (eV/Å),Fz (eV/Å),x (Å),y (Å),z (Å)
C1,0.00,0.00,-0.02,-1.77,3.54,0.14
N2,0.01,-0.02,-0.01,-1.44,2.22,-0.38
C3,0.01,0.03,0.05,-0.78,1.42,0.36
C4,-0.01,0.01,0.00,-0.27,1.76,1.74
Si5,0.01,-0.02,-0.01,1.47,2.47,1.72
C6,0.09,-0.30,-0.07,-0.46,0.08,-0.20
C7,0.77,-1.48,0.10,0.35,-0.84,0.47
C8,-4.17,4.48,-3.60,0.69,-2.14,-0.03
C9,1.06,-0.46,1.49,0.11,-2.44,-1.31
O10,-0.10,-0.03,-0.18,0.32,-3.62,-1.94
C11,-0.03,0.01,-0.03,1.14,-4.56,-1.27
C12,0.13,0.04,0.26,-0.70,-1.52,-2.00
C13,-0.02,0.03,-0.02,-0.98,-0.29,-1.45
H14,0.01,-0.01,0.02,-2.30,4.10,-0.64
H15,-0.01,0.00,0.00,-2.42,3.48,1.01
H16,0.00,0.00,0.00,-0.88,4.11,0.41
H17,0.00,0.00,0.00,-0.93,2.50,2.21
H18,0.00,0.00,0.00,-0.28,0.88,2.39
H19,0.00,0.00,0.00,1.52,3.66,0.84
H20,0.00,0.00,0.00,1.85,2.87,3.09
H21,0.00,0.01,0.00,2.43,1.47,1.22
H22,-0.04,0.16,0.05,0.78,-0.60,1.43
H23,2.26,-2.41,1.97,1.27,-2.77,0.47
H24,0.00,0.01,0.00,2.15,-4.17,-1.12
H25,-0.01,0.01,-0.01,0.71,-4.84,-0.30
H26,0.00,0.00,0.01,1.18,-5.43,-1.91
H27,0.02,-0.04,0.01,-1.11,-1.81,-2.96
H28,0.00,-0.01,0.00,-1.60,0.42,-1.97

N/C=C\C=C/[N+](=O)[O-]

Energy above the relaxed shape: 0.27 eV

atom,Fx (eV/Å),Fy (eV/Å),Fz (eV/Å),x (Å),y (Å),z (Å)
N1,0.21,0.39,2.30,-0.16,2.04,1.64
C2,-0.10,-1.32,-1.07,0.22,1.85,0.36
C3,0.22,1.39,-1.18,0.20,0.66,-0.34
C4,0.56,1.88,-0.83,-0.23,-0.59,0.24
C5,-0.04,-2.20,0.35,-0.31,-1.79,-0.31
N6,-0.21,1.89,0.07,0.10,-2.15,-1.66
O7,-0.23,-1.02,0.59,0.52,-1.26,-2.42
O8,0.15,-0.97,-0.53,-0.07,-3.31,-1.95
H9,-0.45,-1.44,-0.62,0.14,2.93,2.10
H10,0.12,1.20,-0.86,-0.22,1.23,2.28
H11,0.07,-0.19,-0.17,0.47,2.78,-0.14
H12,-0.24,-0.30,1.78,0.43,0.73,-1.45
H13,-0.30,-0.25,0.91,-0.56,-0.52,1.24
H14,0.22,0.94,-0.75,-0.62,-2.69,0.27

CN(Cc1ccccc1)[N+](=O)[O-]

Energy above the relaxed shape: 1.16 eV

atom,Fx (eV/Å),Fy (eV/Å),Fz (eV/Å),x (Å),y (Å),z (Å)
C1,0.37,1.92,-3.77,1.92,1.18,-1.08
N2,2.78,-2.74,0.94,1.56,-0.15,-1.26
C3,-1.72,-1.14,-1.02,0.22,-0.59,-1.45
C4,-1.15,1.52,0.38,-0.66,-0.31,-0.27
C5,0.00,-0.21,0.69,-0.85,-1.24,0.74
C6,-1.57,3.22,1.12,-1.63,-1.01,1.86
C7,1.69,-2.73,-0.49,-2.29,0.32,1.99
C8,-2.60,1.76,2.55,-2.08,1.25,0.97
C9,1.25,0.03,-2.93,-1.31,0.95,-0.11
N10,-4.35,-3.21,-2.09,2.40,-1.02,-0.44
O11,1.50,0.55,0.84,3.39,-0.58,0.00
O12,1.58,2.80,0.31,1.95,-2.23,-0.38
H13,-0.61,-0.51,0.44,2.97,1.40,-1.37
H14,-0.46,0.95,2.43,1.69,1.58,-0.16
H15,0.31,0.01,0.67,1.32,1.70,-1.86
H16,0.56,1.25,0.77,0.15,-1.67,-1.78
H17,0.24,0.22,0.46,-0.16,-0.07,-2.35
H18,0.54,-1.10,-0.39,-0.31,-2.14,0.73
H19,0.06,0.23,-0.80,-1.70,-1.70,2.71
H20,-0.02,-0.07,-0.23,-2.84,0.56,2.89
H21,1.53,-1.86,-0.84,-2.67,2.25,1.13
H22,0.07,-0.92,0.96,-1.24,1.71,-0.94

C=C/C=C(\CC=C)C(=O)COC

Energy above the relaxed shape: 1.78 eV

atom,Fx (eV/Å),Fy (eV/Å),Fz (eV/Å),x (Å),y (Å),z (Å)
C1,3.19,-0.10,3.79,1.66,-3.10,0.15
C2,-5.01,2.59,-3.08,0.67,-2.37,-0.16
C3,-0.87,0.56,-0.52,0.20,-1.18,0.56
C4,1.51,-0.58,1.29,-0.85,-0.35,0.18
C5,-1.53,-0.06,1.33,-1.64,-0.60,-1.06
C6,-8.48,-2.81,-0.23,-1.04,-0.07,-2.31
C7,9.54,2.90,0.84,0.08,0.37,-2.50
C8,-3.37,2.31,-1.65,-1.24,0.80,1.06
O9,4.64,-2.73,1.55,-2.34,1.48,0.77
C10,0.42,0.16,-4.27,-0.34,1.24,2.27
O11,-0.37,-0.63,-0.11,1.01,1.49,1.86
C12,0.76,0.50,2.68,1.16,2.51,0.87
H13,0.56,-1.80,-1.33,2.01,-3.93,-0.33
H14,0.16,-0.32,-0.38,2.17,-2.82,1.08
H15,0.54,0.28,0.85,0.09,-2.61,-1.09
H16,0.03,0.24,0.38,0.78,-0.95,1.43
H17,0.75,0.10,-0.19,-2.65,-0.17,-0.91
H18,0.29,-0.12,-0.73,-1.87,-1.66,-1.04
H19,0.74,-0.13,0.50,-1.80,-0.05,-3.13
H20,-1.51,-0.14,-1.82,0.86,0.41,-1.62
H21,-0.26,0.07,-0.01,0.48,0.71,-3.45
H22,0.28,-1.35,1.92,-0.37,0.45,2.92
H23,-1.03,1.64,1.22,-0.76,2.14,2.57
H24,-1.41,-0.48,-1.67,0.72,2.30,-0.04
H25,0.88,-0.12,-0.03,2.20,2.60,0.70
H26,-0.43,0.04,-0.34,0.85,3.46,1.31

CS/C=C\F

Energy above the relaxed shape: 3.28 eV

atom,Fx (eV/Å),Fy (eV/Å),Fz (eV/Å),x (Å),y (Å),z (Å)
C1,-4.55,2.08,2.62,-1.47,-0.75,-0.86
S2,2.61,0.72,-1.58,-0.97,-0.18,0.80
C3,1.11,0.59,2.92,0.74,0.35,0.21
C4,-25.17,-5.87,5.20,1.72,0.93,1.04
F5,1.09,0.15,-1.14,1.32,1.16,2.34
H6,-0.72,0.59,0.09,-1.34,-0.01,-1.62
H7,2.54,-3.90,-0.95,-1.00,-1.55,-1.19
H8,2.15,1.24,-1.18,-2.58,-1.13,-0.61
H9,-0.17,0.16,-0.08,1.03,0.03,-0.78
H10,21.11,4.26,-5.89,2.48,1.07,0.80

C=C(/C=C/C(=O)OC)Oc1ccccc1

Energy above the relaxed shape: 0.44 eV

atom,Fx (eV/Å),Fy (eV/Å),Fz (eV/Å),x (Å),y (Å),z (Å)
C1,2.92,0.30,0.23,1.26,-0.49,-1.84
C2,0.84,0.08,0.61,0.76,-0.11,-0.67
C3,2.36,-0.06,-0.53,1.59,0.37,0.42
C4,-0.73,-0.23,-0.15,1.18,0.76,1.63
C5,0.57,0.00,-0.92,2.13,1.24,2.65
O6,-1.43,-0.12,0.54,3.34,1.37,2.47
O7,1.33,0.44,0.63,1.46,1.55,3.76
C8,-1.43,-1.86,1.06,2.37,2.07,4.80
O9,-0.45,0.55,0.87,-0.53,-0.19,-0.32
C10,-0.93,-1.00,-0.79,-1.40,-0.62,-1.27
C11,0.38,0.57,0.77,-1.75,-1.97,-1.29
C12,-0.47,-0.88,-1.16,-2.69,-2.42,-2.17
C13,-0.81,-1.55,0.17,-3.26,-1.56,-3.12
C14,0.14,2.04,-0.81,-2.93,-0.24,-3.07
C15,-0.08,0.61,0.05,-1.98,0.25,-2.16
H16,-1.68,0.12,0.32,2.38,-0.47,-2.00
H17,-0.95,-0.56,-1.19,0.67,-0.86,-2.61
H18,-1.63,0.08,0.27,2.71,0.39,0.21
H19,0.51,0.20,0.23,0.11,0.70,1.84
H20,1.09,0.00,-0.89,1.67,2.21,5.67
H21,-0.70,0.72,-0.09,3.14,1.29,5.02
H22,0.32,0.86,-0.26,2.84,2.96,4.48
H23,0.02,-0.26,0.01,-1.28,-2.60,-0.55
H24,0.18,0.41,0.25,-2.98,-3.48,-2.22
H25,0.62,0.41,0.54,-4.00,-1.95,-3.84
H26,0.30,-0.37,0.42,-3.39,0.46,-3.77
H27,-0.23,-0.50,-0.17,-1.70,1.31,-2.11

CO[C@H](C=O)CC1CCC1

Energy above the relaxed shape: 4.95 eV

atom,Fx (eV/Å),Fy (eV/Å),Fz (eV/Å),x (Å),y (Å),z (Å)
C1,3.03,-4.00,-1.30,2.89,-0.83,0.76
O2,-1.78,2.46,2.80,1.63,-1.20,0.31
C3,-2.88,-4.69,-1.42,0.81,-0.26,1.16
C4,0.75,1.80,1.37,0.71,-0.81,2.59
O5,0.25,-1.28,-1.73,0.43,-0.10,3.56
C6,-2.90,-1.34,1.38,-0.62,-0.54,0.61
C7,2.50,2.73,-5.07,-0.80,-0.10,-0.77
C8,-6.00,-14.77,7.32,-2.14,0.24,-1.57
C9,8.58,8.07,-6.11,-1.85,1.36,-2.10
C10,-6.84,-2.52,-0.35,-0.52,1.47,-0.96
H11,-0.54,0.92,-1.59,3.15,-1.13,1.85
H12,-0.25,0.50,1.31,3.56,-1.44,0.06
H13,0.59,2.20,0.50,3.07,0.13,0.41
H14,0.78,0.75,0.02,0.99,0.78,1.05
H15,-0.31,0.28,-0.30,0.97,-1.89,2.74
H16,1.34,-1.31,-1.17,-1.38,0.08,1.28
H17,1.35,2.23,1.04,-1.01,-1.68,0.56
H18,-1.76,0.36,2.39,-0.04,-0.55,-1.62
H19,1.66,0.43,-1.72,-3.00,0.23,-0.72
H20,0.66,2.31,1.15,-2.51,-0.73,-2.22
H21,-1.17,0.68,2.08,-1.29,1.17,-3.16
H22,-1.68,1.57,-0.04,-2.41,2.21,-2.21
H23,4.29,1.93,-1.55,0.23,1.92,-1.40
H24,0.33,0.71,0.98,-1.06,1.99,-0.20

CC(C)C1=NOCC1

Energy above the relaxed shape: 3.84 eV

atom,Fx (eV/Å),Fy (eV/Å),Fz (eV/Å),x (Å),y (Å),z (Å)
C1,5.24,4.19,8.79,0.51,-1.94,0.52
C2,-8.00,1.18,-0.05,0.97,-0.45,0.66
C3,0.90,-9.82,-0.75,0.53,0.39,2.07
C4,-2.56,-1.80,4.65,0.42,0.28,-0.60
N5,3.08,-0.43,0.62,1.09,0.87,-1.44
O6,-2.83,1.95,-3.69,0.36,1.59,-2.24
C7,0.40,1.65,3.88,-1.07,1.14,-2.22
C8,0.71,3.85,-1.28,-1.10,0.54,-0.69
H9,-7.23,-0.69,0.60,-0.42,-2.06,0.70
H10,-0.24,0.14,-1.92,0.96,-2.43,1.48
H11,2.61,-3.03,-6.45,0.84,-2.24,-0.30
H12,7.22,0.17,-0.39,1.91,-0.44,0.55
H13,-0.83,0.34,0.38,-0.52,0.23,2.11
H14,-1.28,2.82,-1.99,1.03,-0.39,2.93
H15,1.69,4.69,0.17,0.82,1.32,2.03
H16,1.00,-1.64,-0.39,-1.71,2.08,-2.29
H17,-0.18,-0.27,-0.69,-1.21,0.36,-2.93
H18,0.91,-2.32,-1.79,-1.45,1.43,0.08
H19,-0.60,-0.97,0.31,-1.74,-0.29,-0.61